## Calculated enthalpies of isomers (gas phase, 298.15 K, machine-learned potential, ±0.9 kJ/mol)

### C3H9BO3Si

| isomer | ΔH relative to the lowest isomer listed (kJ/mol) |
| --- | --- |
| OB(O)/C=C/[C@H](O)[SiH3] | 1 |
| OB(O)/C=C\[C@H](O)[SiH3] | 0 |

### C9H14N4O

| isomer | ΔH relative to the lowest isomer listed (kJ/mol) |
| --- | --- |
| N[C@H]1CNCN[C@H]1Oc1ccccn1 | 3 |
| N[C@H]1CNCN[C@@H]1Oc1ccccn1 | 0 |